## Calculated isomers (isolated molecules, 298.15 K)

### C6H12S (±0.17 kcal/mol)

| isomer | ΔH relative to the lowest isomer listed (kcal/mol) |
| --- | --- |
| CS/C=C\C(C)C | 0.0 |
| CS/C=C/C(C)C | 0.3 |

### C13H16O3 (±0.7 kcal/mol)

| isomer | ΔH relative to the lowest isomer listed (kcal/mol) |
| --- | --- |
| CC(=O)[C@H](O)CC(=O)CCc1ccccc1 | 0.0 |
| C=C(C)COC(=O)Cc1ccc(OC)cc1 | 16.7 |
| C=CC[C@H](C)OC(=O)COc1ccccc1 | 17.4 |

### C8H14OSSi (±0.5 kcal/mol)

| isomer | ΔH relative to the lowest isomer listed (kcal/mol) |
| --- | --- |
| CC(C)CO[SiH2]c1cccs1 | 0.0 |
| C[Si](C)(C)c1ccc(CO)s1 | 1.5 |
| CC(C)[SiH2]OCc1cccs1 | 6.4 |
| CSc1ccc([Si](C)(C)C)o1 | 12.1 |
| C=C/C=C(\C(=O)S)[Si](C)(C)C | 17.1 |
| C#CCC(=O)SC[Si](C)(C)C | 34.3 |
| C#CCC(=S)OC[Si](C)(C)C | 52.0 |

### C10H16O3S (±0.2 kcal/mol)

| isomer | ΔH relative to the lowest isomer listed (kcal/mol) |
| --- | --- |
| C=C[C@H]1SCC[C@@H]1O[C@@H](C)C(=O)OC | 0.0 |
| C=C[C@H]1SCC[C@@H]1O[C@H](C)C(=O)OC | 0.7 |
| C=C[C@H]1SCC[C@H]1O[C@H](C)C(=O)OC | 0.8 |
| C=C[C@H]1SCC[C@H]1O[C@@H](C)C(=O)OC | 1.4 |